Computed reaction enthalpies from bond strengths (gas phase, 298.15 K, bond dissociation enthalpies in kJ/mol, from a machine-learned potential, ±2 kJ/mol):

O=C(Cc1ccccc1)Nc1cccc(Cl)c1 + CCl (chloromethane) -> CCC(=O)Nc1cccc(Cl)c1 + Clc1ccccc1 (chlorobenzene)
Broken: C-C in O=C(Cc1ccccc1)Nc1cccc(Cl)c1 419.4, C-Cl in CCl (chloromethane) 349.7
Formed: C-C in CCC(=O)Nc1cccc(Cl)c1 360.4, C-Cl in Clc1ccccc1 (chlorobenzene) 405.4
ΔH = 769.1 - 765.8 = 3.3 kJ/mol

CC(=O)c1nnoc1Cl + N (ammonia) -> NC(=O)c1nnoc1Cl + C (methane)
Broken: C-C in CC(=O)c1nnoc1Cl 368.2, N-H in N (ammonia) 448.6
Formed: C-N in NC(=O)c1nnoc1Cl 428.2, C-H in C (methane) 438.0
ΔH = 816.8 - 866.2 = -49.4 kJ/mol